## Conformers, computed (isolated molecules, atoms numbered as in the SMILES, hydrogens last, machine-learned potential, ±0.4 kJ/mol)

### NC(=O)/C=C/C=C\C=O

| conformer | shape | relative energy (kJ/mol) |
| --- | --- | --- |
| 1 | H10-N1-C2-O3 179°; N1-C2-C4-C5 -180°; C4-C5-C6-C7 -179°; C6-C7-C8-O9 180° | 0.0 |
| 2 | H10-N1-C2-O3 -165°; N1-C2-C4-C5 14°; C4-C5-C6-C7 179°; C6-C7-C8-O9 -5° | 4.8 |
| 3 | H10-N1-C2-O3 -1°; N1-C2-C4-C5 180°; C4-C5-C6-C7 -180°; C6-C7-C8-O9 0° | 7.6 |
| 4 | H10-N1-C2-O3 -177°; N1-C2-C4-C5 -179°; C4-C5-C6-C7 44°; C6-C7-C8-O9 -169° | 11.6 |
| 5 | H10-N1-C2-O3 9°; N1-C2-C4-C5 -24°; C4-C5-C6-C7 -44°; C6-C7-C8-O9 173° | 20.4 |

### NC(=O)/C=C\C=C\C=O

| conformer | shape | relative energy (kJ/mol) |
| --- | --- | --- |
| 1 | H10-N1-C2-O3 0°; N1-C2-C4-C5 180°; C4-C5-C6-C7 180°; C6-C7-C8-O9 -180° | 0.0 |
| 2 | H10-N1-C2-O3 10°; N1-C2-C4-C5 -46°; C4-C5-C6-C7 177°; C6-C7-C8-O9 179° | 10.6 |
| 3 | H10-N1-C2-O3 -7°; N1-C2-C4-C5 -175°; C4-C5-C6-C7 -180°; C6-C7-C8-O9 2° | 13.3 |
| 4 | H10-N1-C2-O3 165°; N1-C2-C4-C5 -44°; C4-C5-C6-C7 176°; C6-C7-C8-O9 3° | 17.6 |
| 5 | H10-N1-C2-O3 10°; N1-C2-C4-C5 64°; C4-C5-C6-C7 33°; C6-C7-C8-O9 177° | 25.1 |

### NC(=O)/C=C/C=C/Cl

| conformer | shape | relative energy (kJ/mol) |
| --- | --- | --- |
| 1 | H9-N1-C2-O3 2°; N1-C2-C4-C5 180°; C4-C5-C6-C7 -180° | 0.0 |
| 2 | H9-N1-C2-O3 -156°; N1-C2-C4-C5 23°; C4-C5-C6-C7 -178° | 7.4 |
| 3 | H9-N1-C2-O3 3°; N1-C2-C4-C5 180°; C4-C5-C6-C7 -34° | 13.5 |
| 4 | H9-N1-C2-O3 9°; N1-C2-C4-C5 -20°; C4-C5-C6-C7 -34° | 20.0 |

### NC(=O)/C=C/C=C\Cl

| conformer | shape | relative energy (kJ/mol) |
| --- | --- | --- |
| 1 | H9-N1-C2-O3 179°; N1-C2-C4-C5 -180°; C4-C5-C6-C7 -180° | 0.0 |
| 2 | H9-N1-C2-O3 160°; N1-C2-C4-C5 -20°; C4-C5-C6-C7 179° | 3.5 |
| 3 | H9-N1-C2-O3 2°; N1-C2-C4-C5 -180°; C4-C5-C6-C7 -9° | 11.4 |
| 4 | H9-N1-C2-O3 10°; N1-C2-C4-C5 -26°; C4-C5-C6-C7 -24° | 20.2 |

### NC(=O)/C=C\C=C/Cl

| conformer | shape | relative energy (kJ/mol) |
| --- | --- | --- |
| 1 | H9-N1-C2-O3 179°; N1-C2-C4-C5 -180°; C4-C5-C6-C7 180° | 0.0 |
| 2 | H9-N1-C2-O3 11°; N1-C2-C4-C5 -41°; C4-C5-C6-C7 175° | 10.3 |
| 3 | H9-N1-C2-O3 -166°; N1-C2-C4-C5 -35°; C4-C5-C6-C7 -53° | 26.3 |
| 4 | H9-N1-C2-O3 -6°; N1-C2-C4-C5 45°; C4-C5-C6-C7 -86° | 28.9 |

### NC(=O)/C=C/C=C/O

| conformer | shape | relative energy (kJ/mol) |
| --- | --- | --- |
| 1 | H9-N1-C2-O3 -5°; N1-C2-C4-C5 179°; C4-C5-C6-C7 180°; C6-C7-O8-H15 0° | 0.0 |
| 2 | H9-N1-C2-O3 7°; N1-C2-C4-C5 -179°; C4-C5-C6-C7 -179°; C6-C7-O8-H15 -179° | 3.1 |
| 3 | H9-N1-C2-O3 10°; N1-C2-C4-C5 -19°; C4-C5-C6-C7 178°; C6-C7-O8-H15 0° | 6.8 |
| 4 | H9-N1-C2-O3 155°; N1-C2-C4-C5 -20°; C4-C5-C6-C7 178°; C6-C7-O8-H15 179° | 11.2 |